## Isomers of C20H28N2, computed (isolated molecules, 298.15 K, ±4 kJ/mol)

isomer: ΔH relative to the lowest isomer listed (kJ/mol)
- CC(C)[C@@H](CC[C@@H]1CCCc2[nH]ccc21)c1ccccc1N: 0.0
- c1ccc(/N=N/[C@H]2[C@@H]3CCCCC[C@H]3[C@@H]3CCCC[C@@H]32)cc1: 110.9
- C(#C[C@@H]1CCNN1)c1ccccc1CCC1CCCCCC1: 288.8